Calculated enthalpies of isomers of C18H25N3O3 (gas phase, 298.15 K, from a machine-learned potential, ±0.015 eV):

isomer: relative enthalpy (eV)
- C#Cn1cc(C(=O)OC)c(C)c1/N=C/[C@@H]1CCC[C@@H](CO)[C@H](N)C1: 0.000
- C#Cn1cc(C(=O)OC)c(C)c1/N=C/[C@@H]1CCC[C@@H](CO)[C@@H](N)C1: 0.037
- C#Cn1cc(C(=O)OC)c(C)c1/N=C/[C@@H]1CCC[C@H](CO)[C@H](N)C1: 0.079
- C#Cn1cc(C(=O)OC)c(C)c1/N=C/[C@@H]1CCC[C@H](CO)[C@@H](N)C1: 0.123